Exchange of bromine for chlorine with Cl by substituent, calculated (gas phase, 298.15 K, ±3 kJ/mol)

| substituent | molecule | product | reaction enthalpy (kJ/mol) |
| --- | --- | --- | --- |
| fluoro | CC(C)(C)C(Br)CCF | CC(C)(C)C(Cl)CCF + Br | 7 |
| H | CCC(Br)C(C)(C)C | CCC(Cl)C(C)(C)C + Br | 7 |
| hydroxy | CC(C)(C)C(Br)CCO | CC(C)(C)C(Cl)CCO + Br | 7 |
| methoxymethyl | COCCCC(Br)C(C)(C)C | COCCCC(Cl)C(C)(C)C + Br | 7 |
| 4-chlorophenyl | CC(C)(C)C(Br)CCc1ccc(Cl)cc1 | CC(C)(C)C(Cl)CCc1ccc(Cl)cc1 + Br | 8 |
| 2-hydroxyethyl | CC(C)(C)C(Br)CCCCO | CC(C)(C)C(Cl)CCCCO + Br | 9 |